## Bonds broken and formed, calculated (gas phase, 298.15 K, bond dissociation enthalpies in kcal/mol, ±0.4 kcal/mol)

pyrrolidine, C1CCNC1 + hydrogen fluoride, F → FC1CCCN1 + hydrogen, [H][H]; broken C-H in pyrrolidine, C1CCNC1 90.5, F-H in hydrogen fluoride, F 136.3; formed C-F in FC1CCCN1 114.3, H-H in hydrogen, [H][H] 104.1; ΔH 226.8 - 218.4 = 8.4 kcal/mol